**Computed electron affinities of radicals (isolated molecules, 298.15 K, from a machine-learned potential, ±0.5 kcal/mol)**

radical: anion; electron affinity (kcal/mol)
- COc1ccnc([O])n1: COc1ccnc([O-])n1; 73.6